A distorted molecule, calculated positions (Å), relaxed positions (Å), forces (eV/Å, ±0.009) and work on the way back, half of force times distance (eV). Atoms in the order of the SMILES, hydrogens last

C=CCC(=O)CC#CC:

{"atoms": ["C", "C", "C", "C", "O", "C", "C", "C", "C", "H", "H", "H", "H", "H", "H", "H", "H", "H", "H"],
 "positions": [[1.098, -2.006, 0.846], [1.937, -1.081, 0.381], [1.698, 0.398, 0.482], [1.442, 0.993, -0.89], [2.215, 1.759, -1.416], [0.185, 0.536, -1.625], [-0.917, 0.534, -0.864], [-1.999, 0.553, -0.095], [-3.196, 0.569, 0.739], [1.312, -3.059, 0.743], [0.178, -1.726, 1.343], [2.849, -1.387, -0.119], [2.565, 0.907, 0.896], [0.828, 0.584, 1.111], [0.377, -0.479, -1.983], [0.064, 1.18, -2.494], [-3.784, 1.465, 0.548], [-3.821, -0.298, 0.534], [-2.932, 0.556, 1.795]],
 "relaxed_positions": [[1.098, -2.006, 0.846], [1.937, -1.081, 0.381], [1.698, 0.398, 0.482], [1.442, 0.993, -0.89], [2.215, 1.759, -1.416], [0.185, 0.536, -1.625], [-1.015, 0.536, -0.794], [-1.999, 0.553, -0.095], [-3.196, 0.569, 0.739], [1.312, -3.059, 0.743], [0.178, -1.726, 1.343], [2.849, -1.387, -0.119], [2.565, 0.907, 0.896], [0.828, 0.584, 1.111], [0.377, -0.479, -1.983], [0.064, 1.18, -2.494], [-3.784, 1.465, 0.548], [-3.821, -0.298, 0.534], [-2.932, 0.556, 1.795]],
 "forces": [[0.003, 0.018, 0.002], [0.01, -0.002, -0.015], [-0.043, -0.035, -0.017], [0.422, 0.09, -0.073], [-0.058, -0.027, 0.044], [3.841, -0.032, -2.736], [-11.531, 0.124, 8.032], [6.979, -0.114, -4.914], [-0.006, 0.007, -0.015], [0.003, -0.014, -0.003], [-0.007, 0.001, -0.005], [-0.007, 0.001, 0.006], [0.016, 0.024, -0.004], [-0.018, 0.006, 0.015], [0.216, -0.068, -0.159], [0.189, 0.024, -0.172], [-0.013, 0.028, -0.002], [-0.013, -0.031, -0.006], [0.015, -0.001, 0.019]],
 "work": [[0.0], [0.0], [0.0], [0.0], [0.0], [0.0], [0.846], [0.0], [0.0], [0.0], [0.0], [0.0], [0.0], [0.0], [0.0], [0.0], [0.0], [0.0], [0.0]]}

Sum of the work: 0.846 eV. Energy above the relaxed shape: 0.884 eV